**Bond strengths (calculated, gas phase, 298.15 K, machine-learned potential, ±1.9 kJ/mol)**

C=CC(SC)SC#N

| bond | radicals formed | bond dissociation enthalpy (kJ/mol) |
| --- | --- | --- |
| C-C | vinyl radical ([CH]=C) + CS[CH]SC#N | 387.5 |
| C-S | C=C[CH]SC#N + C[S] | 239.9 |
| C-S | C=CC([S])SC#N + methyl radical ([CH3]) | 318.2 |
| C-S | C=C[CH]SC + N#C[S] | 218.3 |
| C-S | C=CC([S])SC + [C]#N | 416.5 |
| C-H | [CH]=CC(SC)SC#N + hydrogen atom ([H]) | 469.2 |
| C-H | C=[C]C(SC)SC#N + hydrogen atom ([H]) | 455.8 |
| C-H | C=C[C](SC)SC#N + hydrogen atom ([H]) | 341.4 |
| C-H | [CH2]SC(C=C)SC#N + hydrogen atom ([H]) | 398.0 |

C=CC([SiH3])SC#N

| bond | radicals formed | bond dissociation enthalpy (kJ/mol) |
| --- | --- | --- |
| C-C | vinyl radical ([CH]=C) + N#CS[CH][SiH3] | 386.4 |
| C-Si | C=C[CH]SC#N + [SiH3] | 291.1 |
| C-S | C=C[CH][SiH3] + N#C[S] | 229.0 |
| C-S | C=CC([SiH3])[S] + [C]#N | 412.6 |
| C-H | [CH]=CC([SiH3])SC#N + hydrogen atom ([H]) | 468.4 |
| C-H | C=[C]C([SiH3])SC#N + hydrogen atom ([H]) | 449.7 |
| C-H | C=C[C]([SiH3])SC#N + hydrogen atom ([H]) | 345.3 |
| Si-H | C=CC([SiH2])SC#N + hydrogen atom ([H]) | 386.5 |

C#CC=CSCC=C

| bond | radicals formed | bond dissociation enthalpy (kJ/mol) |
| --- | --- | --- |
| C-C | [C]#C + [CH]=CSCC=C | 582.8 |
| C-S | [CH]=CC#C + C=CC[S] | 376.8 |
| C-S | C#CC=C[S] + allyl radical ([CH2]C=C) | 220.4 |
| C-C | C#CC=CS[CH2] + vinyl radical ([CH]=C) | 394.2 |
| C-H | [C]#CC=CSCC=C + hydrogen atom ([H]) | 527.7 |
| C-H | C#C[C]=CSCC=C + hydrogen atom ([H]) | 427.3 |
| C-H | C#CC=[C]SCC=C + hydrogen atom ([H]) | 444.6 |
| C-H | C#CC=CS[CH]C=C + hydrogen atom ([H]) | 345.3 |
| C-H | C#CC=CSC[C]=C + hydrogen atom ([H]) | 450.7 |
| C-H | [CH]=CCSC=CC#C + hydrogen atom ([H]) | 466.1 |

C#CCC(C=C)SC=C

| bond | radicals formed | bond dissociation enthalpy (kJ/mol) |
| --- | --- | --- |
| C-C | [C]#C + [CH2]C(C=C)SC=C | 519.9 |
| C-C | C#C[CH2] + C=C[CH]SC=C | 252.0 |
| C-C | C#CC[CH]SC=C + vinyl radical ([CH]=C) | 398.7 |
| C-S | C#CC[CH]C=C + C=C[S] | 226.8 |
| C-S | C#CCC([S])C=C + vinyl radical ([CH]=C) | 361.4 |
| C-H | [C]#CCC(C=C)SC=C + hydrogen atom ([H]) | 558.4 |
| C-H | C#C[CH]C(C=C)SC=C + hydrogen atom ([H]) | 373.5 |
| C-H | C#CC[C](C=C)SC=C + hydrogen atom ([H]) | 344.5 |
| C-H | C#CCC([C]=C)SC=C + hydrogen atom ([H]) | 457.5 |
| C-H | [CH]=CC(CC#C)SC=C + hydrogen atom ([H]) | 467.3 |
| C-H | C#CCC(C=C)S[C]=C + hydrogen atom ([H]) | 435.5 |
| C-H | [CH]=CSC(C=C)CC#C + hydrogen atom ([H]) | 466.1 |

C=CC(CO)SC=CO

| bond | radicals formed | bond dissociation enthalpy (kJ/mol) |
| --- | --- | --- |
| C-C | vinyl radical ([CH]=C) + OC=CS[CH]CO | 394.9 |
| C-C | C=C[CH]SC=CO + [CH2]O | 294.7 |
| C-O | [CH2]C(C=C)SC=CO + hydroxyl radical ([OH]) | 393.6 |
| C-S | C=C[CH]CO + OC=C[S] | 201.9 |
| C-S | C=CC([S])CO + [CH]=CO | 380.4 |
| C-O | [CH]=CSC(C=C)CO + hydroxyl radical ([OH]) | 469.3 |
| C-H | [CH]=CC(CO)SC=CO + hydrogen atom ([H]) | 467.8 |
| C-H | C=[C]C(CO)SC=CO + hydrogen atom ([H]) | 455.6 |
| C-H | C=C[C](CO)SC=CO + hydrogen atom ([H]) | 345.1 |
| C-H | C=CC([CH]O)SC=CO + hydrogen atom ([H]) | 392.6 |
| O-H | C=CC(C[O])SC=CO + hydrogen atom ([H]) | 444.4 |
| C-H | C=CC(CO)S[C]=CO + hydrogen atom ([H]) | 442.5 |
| C-H | C=CC(CO)SC=[C]O + hydrogen atom ([H]) | 455.1 |
| O-H | C=CC(CO)SC=C[O] + hydrogen atom ([H]) | 338.8 |

C=CC(O)SC=CBr

| bond | radicals formed | bond dissociation enthalpy (kJ/mol) |
| --- | --- | --- |
| C-C | vinyl radical ([CH]=C) + O[CH]SC=CBr | 400.3 |
| C-O | C=C[CH]SC=CBr + hydroxyl radical ([OH]) | 336.8 |
| C-S | C=C[CH]O + [S]C=CBr | 209.0 |
| C-S | C=CC(O)[S] + [CH]=CBr | 362.8 |
| C-Br | [CH]=CSC(O)C=C + bromine atom ([Br]) | 340.1 |
| C-H | [CH]=CC(O)SC=CBr + hydrogen atom ([H]) | 469.1 |
| C-H | C=[C]C(O)SC=CBr + hydrogen atom ([H]) | 459.8 |
| C-H | C=C[C](O)SC=CBr + hydrogen atom ([H]) | 337.1 |
| O-H | C=CC([O])SC=CBr + hydrogen atom ([H]) | 434.9 |
| C-H | C=CC(O)S[C]=CBr + hydrogen atom ([H]) | 436.5 |
| C-H | C=CC(O)SC=[C]Br + hydrogen atom ([H]) | 457.2 |

C=CC=CSCC=C

| bond | radicals formed | bond dissociation enthalpy (kJ/mol) |
| --- | --- | --- |
| C-C | vinyl radical ([CH]=C) + [CH]=CSCC=C | 487.0 |
| C-S | [CH]=CC=C + C=CC[S] | 368.1 |
| C-S | C=CC=C[S] + allyl radical ([CH2]C=C) | 209.2 |
| C-C | [CH2]SC=CC=C + vinyl radical ([CH]=C) | 392.8 |
| C-H | [CH]=CC=CSCC=C + hydrogen atom ([H]) | 468.3 |
| C-H | C=[C]C=CSCC=C + hydrogen atom ([H]) | 417.7 |
| C-H | C=C[C]=CSCC=C + hydrogen atom ([H]) | 430.6 |
| C-H | C=CC=[C]SCC=C + hydrogen atom ([H]) | 436.0 |
| C-H | C=C[CH]SC=CC=C + hydrogen atom ([H]) | 344.6 |
| C-H | C=[C]CSC=CC=C + hydrogen atom ([H]) | 450.2 |
| C-H | [CH]=CCSC=CC=C + hydrogen atom ([H]) | 468.2 |

C=CCC(C=C)SC=C

| bond | radicals formed | bond dissociation enthalpy (kJ/mol) |
| --- | --- | --- |
| C-C | vinyl radical ([CH]=C) + [CH2]C(C=C)SC=C | 419.7 |
| C-C | allyl radical ([CH2]C=C) + C=C[CH]SC=C | 239.5 |
| C-C | C=CC[CH]SC=C + vinyl radical ([CH]=C) | 396.0 |
| C-S | C=C[CH]CC=C + C=C[S] | 227.5 |
| C-S | C=CCC([S])C=C + vinyl radical ([CH]=C) | 361.3 |
| C-H | [CH]=CCC(C=C)SC=C + hydrogen atom ([H]) | 467.1 |
| C-H | C=[C]CC(C=C)SC=C + hydrogen atom ([H]) | 453.6 |
| C-H | C=C[CH]C(C=C)SC=C + hydrogen atom ([H]) | 358.8 |
| C-H | C=CC[C](C=C)SC=C + hydrogen atom ([H]) | 344.0 |
| C-H | C=[C]C(CC=C)SC=C + hydrogen atom ([H]) | 457.2 |
| C-H | [CH]=CC(CC=C)SC=C + hydrogen atom ([H]) | 466.7 |
| C-H | C=[C]SC(C=C)CC=C + hydrogen atom ([H]) | 434.0 |
| C-H | [CH]=CSC(C=C)CC=C + hydrogen atom ([H]) | 465.9 |